Proton affinities of CSCC=Cc1cccc(C(C)=O)c1 (computed, isolated molecules, 298.15 K, machine-learned potential, ±0.03 eV)

ion formed: atom, proton affinity (eV)
CSCC=Cc1cccc(C(C)=[OH+])c1: O, 8.952
C[SH+]CC=Cc1cccc(C(C)=O)c1: S, 8.859